# Conformers of CC(C)(C)[C@@](N)(C#N)CCF (calculated, gas phase, atoms numbered as in the SMILES, hydrogens last, ±0.1 kcal/mol)

conformer: shape | energy above the lowest (kcal/mol)
1: C1-C2-C5-N6 -172°; C2-C5-N6-H21 70°; C2-C5-C9-C10 -166°; C5-C9-C10-F11 -65° | 0.00
2: C1-C2-C5-N6 -57°; C2-C5-N6-H21 -62°; C2-C5-C9-C10 -176°; C5-C9-C10-F11 177° | 2.91
3: C1-C2-C5-N6 -172°; C2-C5-N6-H21 71°; C2-C5-C9-C10 95°; C5-C9-C10-F11 80° | 3.18
4: C1-C2-C5-N6 -49°; C2-C5-N6-H21 65°; C2-C5-C9-C10 -65°; C5-C9-C10-F11 88° | 3.23
5: C1-C2-C5-N6 58°; C2-C5-N6-H21 -79°; C2-C5-C9-C10 170°; C5-C9-C10-F11 -85° | 3.45